## Enthalpies of isomers, computed (isolated molecules, 298.15 K, machine-learned potential, ±0.018 eV)

### C12H28N4OSi

| isomer | ΔH relative to the lowest isomer listed (eV) |
| --- | --- |
| CN[C@@H]1[C@H]([Si](C)(C)C)N[C@@]2(CO)CCNC[C@]12N | 0.282 |
| CN[C@@H]1[C@@H]([Si](C)(C)C)N[C@@]2(CO)CCNC[C@]12N | 0.209 |
| CN[C@@H]1[C@H]([Si](C)(C)C)N[C@@]2(CO)CCNC[C@@]12N | 0.055 |
| CN[C@@H]1[C@@H]([Si](C)(C)C)N[C@]2(CO)CCNC[C@]12N | 0.000 |

### C8H9NO3

| isomer | ΔH relative to the lowest isomer listed (eV) |
| --- | --- |
| CC(=O)Cc1ccc(C(N)=O)o1 | 0.614 |
| CC(=O)Cc1ccc(C(=O)O)[nH]1 | 0.000 |
| O=C(O)c1ncccc1CCO | 0.282 |
| CC(=O)Oc1ccc(C(C)=O)[nH]1 | 0.443 |
| O=C(O)Cc1ccc([C@@H]2CO2)[nH]1 | 1.435 |
| COc1ncccc1CC(=O)O | 0.338 |
| COCc1cccnc1C(=O)O | 0.718 |
| O=[N+]([O-])c1ccc(C2CCC2)o1 | 4.881 |